Geometry of CCO[C@H]1C[C@H](NP(C)C)[C@H](C(=O)Oc2snnc2S)S1, C11H18N3O3PS3 (calculated, gas phase, Å, at the energy minimum)

39
CCO[C@H]1C[C@H](NP(C)C)[C@H](C(=O)Oc2snnc2S)S1
H 3.945 -0.270 3.277
H 0.749 1.006 1.555
H 4.335 -0.126 0.547
H -4.652 -3.923 0.449
H -5.262 -3.547 2.067
C 2.892 -0.016 3.155
H 3.303 1.798 -5.840
C 3.290 0.161 0.423
O -2.995 -1.901 0.286
C 2.232 2.375 -3.940
C -1.675 0.003 1.035
N 0.740 -0.007 1.559
C 1.519 2.281 -2.772
H 0.613 -1.030 -1.235
H -1.977 -0.293 2.039
O 1.055 1.087 -2.310
H -3.861 -1.493 2.126
C 0.369 1.075 -1.132
N 2.235 4.520 -3.360
C -2.629 -0.571 0.000
C -0.293 -0.546 0.706
S 2.634 1.024 -4.977
H 2.339 -0.400 4.009
P 2.258 -0.784 1.623
O 0.182 2.074 -0.490
H -3.525 0.042 -0.129
H 2.796 1.071 3.126
C -4.412 -3.442 1.395
H -1.665 1.092 0.977
H 3.004 -0.084 -0.601
S -1.723 -0.565 -1.582
C -4.101 -1.982 1.176
H 3.203 1.239 0.572
H -4.957 -1.459 0.737
H -3.556 -3.950 1.834
C -0.091 -0.317 -0.810
N 2.616 3.647 -4.236
S 1.374 3.840 -2.102
H -0.308 -1.629 0.843

Rotational constants (GHz): 0.309, 0.127, 0.106